# Conformers of CC(C)[C@@]1(C(=O)[C@@H]2C[C@H](Br)OC[C@H]3CCCCC[C@@H]32)[C@@H]2CC[C@@]21S, calculated (isolated molecules, atoms numbered as in the SMILES, hydrogens last, ±0.1 kcal/mol)

conformer: shape | ΔE (kcal/mol)
- 1: C1-C2-C4-C5 -57°; C2-C4-C5-O6 95°; C4-C5-C7-C8 -30°; C22-C23-S24-H55 -79° | 0.00
- 2: C1-C2-C4-C5 -56°; C2-C4-C5-O6 95°; C4-C5-C7-C8 -31°; C22-C23-S24-H55 53° | 0.57
- 3: C1-C2-C4-C5 -56°; C2-C4-C5-O6 96°; C4-C5-C7-C8 -31°; C22-C23-S24-H55 175° | 2.32
- 4: C1-C2-C4-C5 -165°; C2-C4-C5-O6 100°; C4-C5-C7-C8 -139°; C22-C23-S24-H55 49° | 2.36